## Calculated bond dissociation enthalpies (gas phase, 298.15 K, machine-learned potential, ±2 kJ/mol)

### CCC1COC(S(C)(=O)=O)C1

bond	radicals formed	bond dissociation enthalpy (kJ/mol)
C-H	[CH2]S(=O)(=O)C1CC(CC)CO1 + [H] (hydrogen atom)	441
C-H	[CH2]CC1COC(S(C)(=O)=O)C1 + [H] (hydrogen atom)	426
C-H	CCC1[CH]C(S(C)(=O)=O)OC1 + [H] (hydrogen atom)	416
C-H	C[CH]C1COC(S(C)(=O)=O)C1 + [H] (hydrogen atom)	414
C-H	CC[C]1COC(S(C)(=O)=O)C1 + [H] (hydrogen atom)	405
C-H	CCC1[CH]OC(S(C)(=O)=O)C1 + [H] (hydrogen atom)	401
C-H	CCC1CO[C](S(C)(=O)=O)C1 + [H] (hydrogen atom)	398
C-C	[CH3] (methyl radical) + [CH2]C1COC(S(C)(=O)=O)C1	375
C-C	[CH2]C (ethyl radical) + CS(=O)(=O)C1C[CH]CO1	368
C-S	CCC1COC([S](=O)=O)C1 + [CH3] (methyl radical)	296
C-S	CCC1C[CH]OC1 + C[S](=O)=O	287

### CCC1COC(c2ccccc2)C1

bond	radicals formed	bond dissociation enthalpy (kJ/mol)
C-H	CCC1COC(c2cc[c]cc2)C1 + [H] (hydrogen atom)	472
C-H	CCC1COC(c2c[c]ccc2)C1 + [H] (hydrogen atom)	470
C-H	CCC1COC(c2[c]cccc2)C1 + [H] (hydrogen atom)	469
C-H	[CH2]CC1COC(c2ccccc2)C1 + [H] (hydrogen atom)	424
C-H	CCC1[CH]C(c2ccccc2)OC1 + [H] (hydrogen atom)	414
C-H	C[CH]C1COC(c2ccccc2)C1 + [H] (hydrogen atom)	412
C-C	CCC1C[CH]OC1 + [c]1ccccc1 (phenyl radical)	410
C-H	CC[C]1COC(c2ccccc2)C1 + [H] (hydrogen atom)	405
C-H	CCC1[CH]OC(c2ccccc2)C1 + [H] (hydrogen atom)	392
C-C	[CH3] (methyl radical) + [CH2]C1COC(c2ccccc2)C1	373
C-C	[CH2]C (ethyl radical) + [CH]1COC(c2ccccc2)C1	364
C-H	CCC1CO[C](c2ccccc2)C1 + [H] (hydrogen atom)	336

### CN(C)C1CC(Br)CO1

bond	radicals formed	bond dissociation enthalpy (kJ/mol)
C-H	CN(C)C1C[C](Br)CO1 + [H] (hydrogen atom)	407
C-H	CN(C)C1[CH]C(Br)CO1 + [H] (hydrogen atom)	400
C-H	[CH2]N(C)C1CC(Br)CO1 + [H] (hydrogen atom)	395
C-H	CN(C)[C]1CC(Br)CO1 + [H] (hydrogen atom)	389
C-H	CN(C)C1CC(Br)[CH]O1 + [H] (hydrogen atom)	367
C-N	[CH3] (methyl radical) + C[N]C1CC(Br)CO1	337
C-N	C[N]C + BrC1C[CH]OC1	336
C-Br	CN(C)C1C[CH]CO1 + [Br] (bromine atom)	289

### CN(C)C1CC(C(C)(C)C)CO1

bond	radicals formed	bond dissociation enthalpy (kJ/mol)
C-H	[CH2]C(C)(C)C1COC(N(C)C)C1 + [H] (hydrogen atom)	425
C-H	CN(C)C1[CH]C(C(C)(C)C)CO1 + [H] (hydrogen atom)	408
C-H	CN(C)C1C[C](C(C)(C)C)CO1 + [H] (hydrogen atom)	400
C-H	[CH2]N(C)C1CC(C(C)(C)C)CO1 + [H] (hydrogen atom)	391
C-H	CN(C)C1CC(C(C)(C)C)[CH]O1 + [H] (hydrogen atom)	387
C-H	CN(C)[C]1CC(C(C)(C)C)CO1 + [H] (hydrogen atom)	386
C-C	C[C](C)C1COC(N(C)C)C1 + [CH3] (methyl radical)	363
C-C	CN(C)C1C[CH]CO1 + C[C](C)C (tert-butyl radical)	349
C-N	[CH3] (methyl radical) + C[N]C1CC(C(C)(C)C)CO1	333
C-N	C[N]C + CC(C)(C)C1C[CH]OC1	333